## Vibrations of CC(C)(C)CNC(=O)CP(=O)(O)O, C7H16NO4P (computed, gas phase, harmonic)

Harmonic vibrations (cm^-1): 30, 44, 54, 92, 103, 161, 211, 229, 263, 270, 276, 285, 296, 300, 332, 351, 380, 389, 405, 428, 435, 480, 500, 555, 647, 681, 719, 760, 808, 864, 882, 911, 927, 954, 955, 965, 973, 985, 1048, 1054, 1081, 1090, 1141, 1193, 1234, 1247, 1254, 1294, 1316, 1323, 1347, 1391, 1403, 1409, 1437, 1454, 1481, 1486, 1494, 1496, 1514, 1517, 1529, 1582, 1703, 3021, 3025, 3030, 3048, 3076, 3095, 3100, 3104, 3106, 3111, 3114, 3124, 3141, 3458, 3655, 3848
Zero-point energy: 152.2 kcal/mol
Entropy at 298.15 K (vibrations below 60 cm^-1 counted as 60): 510.9 J/(mol K)
Rotational constants (GHz): 1.481, 0.358, 0.344